Conformers (computed, isolated molecules, atoms numbered as in the SMILES, hydrogens last, from a machine-learned potential, ±0.4 kJ/mol)

C#CO[C@@H](O)C[C@@]1(S(N)(=O)=O)C[C@@H](NN)[C@H](CN)CO1:

conformer: shape | relative energy (kJ/mol)
1: C2-O3-C4-O5 65°; O3-C4-O5-H23 59°; O3-C4-C6-C7 -60°; C4-C6-C7-S8 -62°; C6-C7-S8-N9 -43°; C6 on C7 equatorial; S8 on C7 axial; N14 on C13 equatorial; C17 on C16 equatorial; hydrogen bond O5-H···O10 1.81 Å; hydrogen bond N14-H···N18 2.12 Å | 0.0
2: C2-O3-C4-O5 62°; O3-C4-O5-H23 -70°; O3-C4-C6-C7 162°; C4-C6-C7-S8 110°; C6-C7-S8-N9 -64° | 5.5
3: C2-O3-C4-O5 73°; O3-C4-O5-H23 68°; O3-C4-C6-C7 66°; C4-C6-C7-S8 158°; C6-C7-S8-N9 -62° | 5.6
4: C2-O3-C4-O5 62°; O3-C4-O5-H23 -71°; O3-C4-C6-C7 161°; C4-C6-C7-S8 112°; C6-C7-S8-N9 -64° | 8.4
5: C2-O3-C4-O5 60°; O3-C4-O5-H23 52°; O3-C4-C6-C7 -67°; C4-C6-C7-S8 -174°; C6-C7-S8-N9 -62° | 10.9

C#CO[C@@H](O)C[C@@]1(S(N)(=O)=O)C[C@H](NN)[C@@H](CN)CO1:

1: C2-O3-C4-O5 64°; O3-C4-O5-H23 86°; O3-C4-C6-C7 167°; C4-C6-C7-S8 64°; C6-C7-S8-N9 -81°; hydrogen bond O5-H···O11 2.25 Å; hydrogen bond N9-H···O5 2.00 Å; hydrogen bond N14-H···O10 2.06 Å | 0.0
2: C2-O3-C4-O5 62°; O3-C4-O5-H23 -82°; O3-C4-C6-C7 146°; C4-C6-C7-S8 55°; C6-C7-S8-N9 50°; hydrogen bond N9-H···O5 2.28 Å | 3.8
3: C2-O3-C4-O5 166°; O3-C4-O5-H23 176°; O3-C4-C6-C7 153°; C4-C6-C7-S8 78°; C6-C7-S8-N9 -172°; C6 on C7 axial; S8 on C7 equatorial; N14 on C13 equatorial; C17 on C16 equatorial; hydrogen bond O5-H···O11 1.84 Å | 11.9
4: C2-O3-C4-O5 61°; O3-C4-O5-H23 -71°; O3-C4-C6-C7 171°; C4-C6-C7-S8 -59°; C6-C7-S8-N9 -163° | 17.1
5: C2-O3-C4-O5 61°; O3-C4-O5-H23 -68°; O3-C4-C6-C7 175°; C4-C6-C7-S8 -62°; C6-C7-S8-N9 82°; hydrogen bond N14-H···O11 2.01 Å | 19.4

C#CO[C@@H](O)C[C@@]1(S(N)(=O)=O)C[C@H](NN)[C@H](CN)CO1:

1: C2-O3-C4-O5 -61°; O3-C4-O5-H23 -66°; O3-C4-C6-C7 85°; C4-C6-C7-S8 76°; C6-C7-S8-N9 -170°; C6 on C7 axial; S8 on C7 equatorial; N14 on C13 equatorial; C17 on C16 axial | 0.0
2: C2-O3-C4-O5 166°; O3-C4-O5-H23 -71°; O3-C4-C6-C7 177°; C4-C6-C7-S8 -57°; C6-C7-S8-N9 -154°; C6 on C7 equatorial; S8 on C7 axial; N14 on C13 axial; C17 on C16 equatorial; hydrogen bond N15-H···O11 2.17 Å | 3.4
3: C2-O3-C4-O5 61°; O3-C4-O5-H23 -63°; O3-C4-C6-C7 155°; C4-C6-C7-S8 88°; C6-C7-S8-N9 -69°; hydrogen bond N9-H···O5 2.01 Å | 7.6
4: C2-O3-C4-O5 160°; O3-C4-O5-H23 105°; O3-C4-C6-C7 -167°; C4-C6-C7-S8 -173°; C6-C7-S8-N9 -164°; hydrogen bond O5-H···O20 2.02 Å | 11.4
5: C2-O3-C4-O5 68°; O3-C4-O5-H23 98°; O3-C4-C6-C7 -173°; C4-C6-C7-S8 -176°; C6-C7-S8-N9 -171°; hydrogen bond O5-H···O20 2.19 Å; hydrogen bond N14-H···N18 2.14 Å | 12.4

O=[N+]([O-])[C@@H]1N[C@H]1C(F)F:

1: O1-N2-C4-N5 -160°; N5-C6-C7-F8 153° | 0.0
2: O1-N2-C4-N5 40°; N5-C6-C7-F8 35° | 9.9